Bond strengths, calculated (isolated molecules, 298.15 K, some bonds left out, machine-learned potential, ±0.5 kcal/mol)

C=CC(C)CCC1CC1:

bond	radicals formed	bond dissociation enthalpy (kcal/mol)
C-C	C=C[CH]C + [CH2]CC1CC1	73.7
C-C	C=C[CH]CCC1CC1 + [CH3] (methyl radical)	74.9
C-H	C=C[C](C)CCC1CC1 + [H] (hydrogen atom)	83.2
C-C	[CH2]C(C)C=C + [CH2]C1CC1	86.9
C-H	C=CC(C)C[CH]C1CC1 + [H] (hydrogen atom)	97.0
C-C	[CH2]CC(C)C=C + [CH]1CC1	98.2
C-C	[CH]=C (vinyl radical) + C[CH]CCC1CC1	99.2
C-H	C=CC(C)[CH]CC1CC1 + [H] (hydrogen atom)	99.2
C-H	[CH2]C(C=C)CCC1CC1 + [H] (hydrogen atom)	101.9
C-H	C=CC(C)CC[C]1CC1 + [H] (hydrogen atom)	105.9
C-H	C=[C]C(C)CCC1CC1 + [H] (hydrogen atom)	107.8
C-H	C=CC(C)CCC1[CH]C1 + [H] (hydrogen atom)	108.7
C-H	[CH]=CC(C)CCC1CC1 + [H] (hydrogen atom)	111.1

CC(=O)c1ccc(O)[nH]1:

bond	radicals formed	bond dissociation enthalpy (kcal/mol)
O-H	CC(=O)c1ccc([O])[nH]1 + [H] (hydrogen atom)	70.8
N-H	CC(=O)C1=CC=C(O)[N]1 + [H] (hydrogen atom)	84.4
C-C	[CH3] (methyl radical) + O=[C]c1ccc(O)[nH]1	86.7
C-H	[CH2]C(=O)c1ccc(O)[nH]1 + [H] (hydrogen atom)	96.3
C-C	C[C]=O (acetyl radical) + Oc1cc[c][nH]1	112.5
C-O	CC(=O)c1cc[c][nH]1 + [OH] (hydroxyl radical)	116.5
C-H	CC(=O)c1c[c]c(O)[nH]1 + [H] (hydrogen atom)	120.1

CC(C)C1CCCS1:

bond	radicals formed	bond dissociation enthalpy (kcal/mol)
C-C	C[CH]C (isopropyl radical) + [CH]1CCCS1	79.9
C-C	[CH3] (methyl radical) + C[CH]C1CCCS1	87.3
C-H	CC(C)[C]1CCCS1 + [H] (hydrogen atom)	91.1
C-H	CC(C)C1CC[CH]S1 + [H] (hydrogen atom)	91.3
C-H	C[C](C)C1CCCS1 + [H] (hydrogen atom)	96.4
C-H	CC(C)C1[CH]CCS1 + [H] (hydrogen atom)	98.2
C-H	CC(C)C1C[CH]CS1 + [H] (hydrogen atom)	98.6
C-H	[CH2]C(C)C1CCCS1 + [H] (hydrogen atom)	101.9

C#CCC=NCF:

bond	radicals formed	bond dissociation enthalpy (kcal/mol)
C-C	C#C[CH2] + [CH]=NCF	80.9
C-N	C#CCC=[N] + [CH2]F	81.6
C-H	C#C[CH]C=NCF + [H] (hydrogen atom)	82.5
C-H	C#CCC=N[CH]F + [H] (hydrogen atom)	85.8
C-H	C#CC[C]=NCF + [H] (hydrogen atom)	100.9
C-F	C#CCC=N[CH2] + [F] (fluorine atom)	104.9
C-C	[C]#C + [CH2]C=NCF	112.9
C-H	[C]#CCC=NCF + [H] (hydrogen atom)	133.6

CN(C)c1cccc2ccc(O)cc12:

bond	radicals formed	bond dissociation enthalpy (kcal/mol)
C-N	[CH3] (methyl radical) + C[N]c1cccc2ccc(O)cc12	65.1
O-H	CN(C)c1cccc2ccc([O])cc12 + [H] (hydrogen atom)	84.2
C-H	[CH2]N(C)c1cccc2ccc(O)cc12 + [H] (hydrogen atom)	91.9
C-N	C[N]C + Oc1ccc2ccc[c]c2c1	93.9
C-O	CN(C)c1cccc2cc[c]cc12 + [OH] (hydroxyl radical)	111.8
C-H	CN(C)c1[c]ccc2ccc(O)cc12 + [H] (hydrogen atom)	112.2
C-H	CN(C)c1c[c]cc2ccc(O)cc12 + [H] (hydrogen atom)	112.5
C-H	CN(C)c1cccc2[c]cc(O)cc12 + [H] (hydrogen atom)	113.1
C-H	CN(C)c1cccc2ccc(O)[c]c12 + [H] (hydrogen atom)	113.4
C-H	CN(C)c1cc[c]c2ccc(O)cc12 + [H] (hydrogen atom)	113.5
C-H	CN(C)c1cccc2c[c]c(O)cc12 + [H] (hydrogen atom)	113.7

CCN=CCC(N)=O:

bond	radicals formed	bond dissociation enthalpy (kcal/mol)
C-N	[CH2]C (ethyl radical) + [N]=CCC(N)=O	77.5
C-C	[CH2]C=NCC + N[C]=O	77.7
C-C	[CH3] (methyl radical) + [CH2]N=CCC(N)=O	79.1
C-H	CCN=C[CH]C(N)=O + [H] (hydrogen atom)	85.9
C-H	C[CH]N=CCC(N)=O + [H] (hydrogen atom)	86.0
C-C	[CH]=NCC + [CH2]C(N)=O	88.2
C-H	CCN=[C]CC(N)=O + [H] (hydrogen atom)	96.9
C-N	CCN=CC[C]=O + [NH2] (amino radical)	100.9
C-H	[CH2]CN=CCC(N)=O + [H] (hydrogen atom)	102.4
N-H	CCN=CCC([NH])=O + [H] (hydrogen atom)	114.3

OCCC1CCC(C(F)F)CC1:

bond	radicals formed	bond dissociation enthalpy (kcal/mol)
C-C	[CH2]O + [CH2]C1CCC(C(F)F)CC1	86.2
C-C	[CH2]CO + FC(F)C1CC[CH]CC1	88.8
C-O	[OH] (hydroxyl radical) + [CH2]CC1CCC(C(F)F)CC1	93.7
C-H	O[CH]CC1CCC(C(F)F)CC1 + [H] (hydrogen atom)	94.5
C-C	OCCC1CC[CH]CC1 + F[CH]F	95.5
C-H	OCC[C]1CCC(C(F)F)CC1 + [H] (hydrogen atom)	96.8
C-H	OCCC1CC[C](C(F)F)CC1 + [H] (hydrogen atom)	98.5
C-H	OC[CH]C1CCC(C(F)F)CC1 + [H] (hydrogen atom)	99.5
C-H	OCCC1[CH]CC(C(F)F)CC1 + [H] (hydrogen atom)	99.7
C-H	OCCC1C[CH]C(C(F)F)CC1 + [H] (hydrogen atom)	99.8
C-H	OCCC1CCC([C](F)F)CC1 + [H] (hydrogen atom)	101.1
O-H	[O]CCC1CCC(C(F)F)CC1 + [H] (hydrogen atom)	104.4
C-F	OCCC1CCC([CH]F)CC1 + [F] (fluorine atom)	121.5

CSc1ccc2c(C(C)(C)C)c[nH]c2c1:

bond	radicals formed	bond dissociation enthalpy (kcal/mol)
C-S	[CH3] (methyl radical) + CC(C)(C)c1c[nH]c2cc([S])ccc12	64.0
C-C	CSc1ccc2c([C](C)C)c[nH]c2c1 + [CH3] (methyl radical)	77.1
C-S	C[S] + CC(C)(C)c1c[nH]c2c[c]ccc12	86.2
N-H	CSc1ccc2c(c1)[N]C=C2C(C)(C)C + [H] (hydrogen atom)	88.3
C-H	[CH2]Sc1ccc2c(C(C)(C)C)c[nH]c2c1 + [H] (hydrogen atom)	93.2
C-H	[CH2]C(C)(C)c1c[nH]c2cc(SC)ccc12 + [H] (hydrogen atom)	101.6
C-C	CSc1ccc2[c]c[nH]c2c1 + C[C](C)C (tert-butyl radical)	106.4
C-H	CSc1c[c]c2c(C(C)(C)C)c[nH]c2c1 + [H] (hydrogen atom)	111.7
C-H	CSc1[c]cc2c(C(C)(C)C)c[nH]c2c1 + [H] (hydrogen atom)	112.4
C-H	CSc1[c]c2[nH]cc(C(C)(C)C)c2cc1 + [H] (hydrogen atom)	112.7
C-H	CSc1ccc2c(C(C)(C)C)[c][nH]c2c1 + [H] (hydrogen atom)	118.5